Reaction energies, calculated (gas phase, 298.15 K, machine-learned potential, ±3 kJ/mol)

reaction: type; ΔH (kJ/mol); ΔG (kJ/mol)
OCc1cccc(OCC2CC2)c1 + nitric acid, O[N+](=O)[O-] -> O=[N+]([O-])c1ccc(OCC2CC2)cc1CO + water, O: nitration of the aromatic ring with nitric acid; -126.7; -117.2
OCc1cccc(OCC2CC2)c1 + hydrogen, [H][H] -> CC(C)COc1cccc(CO)c1: opening of the three-membered ring with hydrogen; -160.4; -127.0
COC(=O)c1cc(NC(C)=O)n[nH]1 + methane, C -> CC(=O)Nc1cc(C)[nH]n1 + methyl formate, COC=O: exchange of groups with methane; 37.4; 25.4
COC(=O)c1cc(NC(C)=O)n[nH]1 + chlorine, ClCl -> CC(=O)Nc1cc(C(=O)OCCl)[nH]n1 + hydrogen chloride, Cl: chlorination of a saturated carbon; -115.4; -111.6
CN(C)c1ccnc(CO)c1 + nitric acid, O[N+](=O)[O-] -> CN(C)c1cc(CO)ncc1[N+](=O)[O-] + water, O: nitration of the aromatic ring with nitric acid; -98.4; -89.9
CN(C)c1ccnc(CO)c1 -> CN(C)c1ccnc(C=O)c1 + hydrogen, [H][H]: loss of hydrogen from the alcohol; 70.9; 34.8
C=CC1CCN(C#N)C(=O)C1 + bromine, BrBr -> N#CN1CCC(C(Br)CBr)CC1=O: addition of bromine to the C=C bond; -120.9; -72.9
C=CC1CCN(C#N)C(=O)C1 + water, O -> C=CC1CCN(C(N)=O)C(=O)C1: addition of water to the C≡N bond; -148.1; -100.5
CC(=O)Nc1cc(C2CC2)ccc1CO + hydrogen, [H][H] -> CCCc1ccc(CO)c(NC(C)=O)c1: opening of the three-membered ring with hydrogen; -148.4; -115.8
CC(=O)Nc1cc(C2CC2)ccc1CO + chlorine, ClCl -> O=C(CCl)Nc1cc(C2CC2)ccc1CO + hydrogen chloride, Cl: chlorination of a saturated carbon; -108.9; -103.7
O=C(CO)Cc1ccc(F)cc1 + chlorine, ClCl -> O=C(Cc1ccc(F)cc1)C(O)Cl + hydrogen chloride, Cl: chlorination of a saturated carbon; -133.7; -129.5
O=C(CO)Cc1ccc(F)cc1 + water, O -> OCC(O)(O)Cc1ccc(F)cc1: hydration of the carbonyl group; -34.2; 16.1